Acidities, calculated (isolated molecules, 298.15 K, ±0.5 kcal/mol)

**N#CCSCC#N**

| ion formed | atom | deprotonation enthalpy (kcal/mol) |
| --- | --- | --- |
| N#C[CH-]SCC#N | C | 344.5 |

**CC(=O)NC(O)(C#N)CC(=O)O**

| ion formed | atom | deprotonation enthalpy (kcal/mol) |
| --- | --- | --- |
| CC(=O)NC(O)(C#N)CC(=O)[O-] | O | 320.2 |
| CC(=O)[N-]C(O)(C#N)CC(=O)O | N | 334.8 |
| CC(=O)NC([O-])(C#N)CC(=O)O | O | 336.7 |
| CC(=O)NC(O)(C#N)[CH-]C(=O)O | C | 339.0 |
| [CH2-]C(=O)NC(O)(C#N)CC(=O)O | C | 354.1 |

**OCC(CO)C1CCC1**

| ion formed | atom | deprotonation enthalpy (kcal/mol) |
| --- | --- | --- |
| [O-]CC(CO)C1CCC1 | O | 358.6 |

**CCc1c(NN)ccc2ncn(C(CC)Oc3ccoc3)c12**

| ion formed | atom | deprotonation enthalpy (kcal/mol) |
| --- | --- | --- |
| CCc1c([N-]N)ccc2ncn(C(CC)Oc3ccoc3)c12 | N | 359.3 |
| CCc1c(N[NH-])ccc2ncn(C(CC)Oc3ccoc3)c12 | N | 377.3 |

**CN(C)CC(=O)C=CCC(N)=O**

| ion formed | atom | deprotonation enthalpy (kcal/mol) |
| --- | --- | --- |
| CN(C)CC(=O)C=C[CH-]C(N)=O | C | 342.0 |
| CN(C)[CH-]C(=O)C=CCC(N)=O | C | 345.3 |
| CN(C)CC(=O)C=CCC([NH-])=O | N | 353.4 |

**CC=CCC#N**

| ion formed | atom | deprotonation enthalpy (kcal/mol) |
| --- | --- | --- |
| CC=C[CH-]C#N | C | 359.5 |